Computed conformers (gas phase, atoms numbered as in the SMILES, hydrogens last, ±0.1 kcal/mol):

**COC(=O)NC(=O)[C@H]1C[C@@H](F)C[C@H](CN)C1**

conformer: shape | ΔE (kcal/mol)
- 1: C1-O2-C3-O4 4°; O2-C3-N5-C6 8°; C3-N5-C6-O7 175°; N5-C6-C8-C9 158°; C12-C13-C14-N15 172°; C6 on C8 equatorial; F11 on C10 equatorial; C14 on C13 axial | 0.00
- 2: C1-O2-C3-O4 1°; O2-C3-N5-C6 175°; C3-N5-C6-O7 5°; N5-C6-C8-C9 51°; C12-C13-C14-N15 174°; C6 on C8 axial; F11 on C10 axial; C14 on C13 equatorial | 2.80
- 3: C1-O2-C3-O4 -1°; O2-C3-N5-C6 -16°; C3-N5-C6-O7 -3°; N5-C6-C8-C9 -6°; C12-C13-C14-N15 64°; C6 on C8 axial; F11 on C10 axial; C14 on C13 equatorial | 3.02
- 4: C1-O2-C3-O4 0°; O2-C3-N5-C6 -177°; C3-N5-C6-O7 -2°; N5-C6-C8-C9 159°; C12-C13-C14-N15 61°; C6 on C8 equatorial; F11 on C10 equatorial; C14 on C13 axial | 3.60
- 5: C1-O2-C3-O4 1°; O2-C3-N5-C6 174°; C3-N5-C6-O7 5°; N5-C6-C8-C9 49°; C12-C13-C14-N15 60°; C6 on C8 axial; F11 on C10 axial; C14 on C13 equatorial | 3.80

**COC(=O)NC(=O)[C@H]1C[C@@H](F)C[C@@H](CN)C1**

- 1: C1-O2-C3-O4 0°; O2-C3-N5-C6 2°; C3-N5-C6-O7 -3°; N5-C6-C8-C9 154°; C12-C13-C14-N15 -64°; C6 on C8 equatorial; F11 on C10 equatorial; C14 on C13 equatorial | 0.00
- 2: C1-O2-C3-O4 0°; O2-C3-N5-C6 178°; C3-N5-C6-O7 2°; N5-C6-C8-C9 77°; C12-C13-C14-N15 -175°; C6 on C8 equatorial; F11 on C10 equatorial; C14 on C13 equatorial | 0.53
- 3: C1-O2-C3-O4 0°; O2-C3-N5-C6 178°; C3-N5-C6-O7 3°; N5-C6-C8-C9 86°; C12-C13-C14-N15 -62°; C6 on C8 equatorial; F11 on C10 equatorial; C14 on C13 equatorial | 0.59
- 4: C1-O2-C3-O4 0°; O2-C3-N5-C6 -180°; C3-N5-C6-O7 -3°; N5-C6-C8-C9 155°; C12-C13-C14-N15 -62°; C6 on C8 equatorial; F11 on C10 equatorial; C14 on C13 equatorial | 0.63
- 5: C1-O2-C3-O4 0°; O2-C3-N5-C6 -177°; C3-N5-C6-O7 -3°; N5-C6-C8-C9 158°; C12-C13-C14-N15 -174°; C6 on C8 equatorial; F11 on C10 equatorial; C14 on C13 equatorial | 0.75

**COC(=O)NC(=O)[C@H]1CC[C@H](Cl)C1**

- 1: C1-O2-C3-O4 0°; O2-C3-N5-C6 -180°; C3-N5-C6-O7 180°; N5-C6-C8-C9 76° | 0.00
- 2: C1-O2-C3-O4 0°; O2-C3-N5-C6 180°; C3-N5-C6-O7 180°; N5-C6-C8-C9 76° | 0.72
- 3: C1-O2-C3-O4 0°; O2-C3-N5-C6 -179°; C3-N5-C6-O7 -180°; N5-C6-C8-C9 166° | 1.02
- 4: C1-O2-C3-O4 0°; O2-C3-N5-C6 1°; C3-N5-C6-O7 -178°; N5-C6-C8-C9 160° | 2.70
- 5: C1-O2-C3-O4 0°; O2-C3-N5-C6 180°; C3-N5-C6-O7 2°; N5-C6-C8-C9 92° | 4.18